Calculated conformers (gas phase, atoms numbered as in the SMILES, hydrogens last, ±0.4 kJ/mol)

C#CCCC(=O)CC(=C)C:

| conformer | shape | ΔE (kJ/mol) |
| --- | --- | --- |
| 1 | C2-C3-C4-C5 -180°; C3-C4-C5-O6 -4°; C4-C5-C7-C8 -81°; C5-C7-C8-C9 112° | 0.0 |
| 2 | C2-C3-C4-C5 -71°; C3-C4-C5-O6 -24°; C4-C5-C7-C8 -76°; C5-C7-C8-C9 116° | 0.8 |
| 3 | C2-C3-C4-C5 179°; C3-C4-C5-O6 2°; C4-C5-C7-C8 -178°; C5-C7-C8-C9 -111° | 2.5 |
| 4 | C2-C3-C4-C5 179°; C3-C4-C5-O6 -8°; C4-C5-C7-C8 -82°; C5-C7-C8-C9 -17° | 4.2 |
| 5 | C2-C3-C4-C5 73°; C3-C4-C5-O6 17°; C4-C5-C7-C8 82°; C5-C7-C8-C9 12° | 5.3 |

C#CCCC(=O)CC(=O)OC:

| conformer | shape | ΔE (kJ/mol) |
| --- | --- | --- |
| 1 | C2-C3-C4-C5 179°; C3-C4-C5-O6 -5°; C4-C5-C7-C8 -73°; C5-C7-C8-O9 5°; C7-C8-O10-C11 180° | 0.0 |
| 2 | C2-C3-C4-C5 -180°; C3-C4-C5-O6 1°; C4-C5-C7-C8 -178°; C5-C7-C8-O9 96°; C7-C8-O10-C11 175° | 1.3 |
| 3 | C2-C3-C4-C5 -179°; C3-C4-C5-O6 -4°; C4-C5-C7-C8 -55°; C5-C7-C8-O9 128°; C7-C8-O10-C11 -180° | 2.5 |
| 4 | C2-C3-C4-C5 57°; C3-C4-C5-O6 -146°; C4-C5-C7-C8 60°; C5-C7-C8-O9 -16°; C7-C8-O10-C11 179° | 2.6 |

C#CCCC(=O)CC(C)(C)C:

| conformer | shape | ΔE (kJ/mol) |
| --- | --- | --- |
| 1 | C2-C3-C4-C5 180°; C3-C4-C5-O6 -5°; C4-C5-C7-C8 -105°; C5-C7-C8-C9 -67° | 0.0 |
| 2 | C2-C3-C4-C5 180°; C3-C4-C5-O6 0°; C4-C5-C7-C8 180°; C5-C7-C8-C9 -180° | 0.7 |
| 3 | C2-C3-C4-C5 -71°; C3-C4-C5-O6 -18°; C4-C5-C7-C8 -101°; C5-C7-C8-C9 177° | 0.8 |
| 4 | C2-C3-C4-C5 64°; C3-C4-C5-O6 66°; C4-C5-C7-C8 175°; C5-C7-C8-C9 63° | 2.8 |
| 5 | C2-C3-C4-C5 -179°; C3-C4-C5-O6 -76°; C4-C5-C7-C8 -173°; C5-C7-C8-C9 178° | 6.8 |

C#CCCC(=O)CC=O:

| conformer | shape | ΔE (kJ/mol) |
| --- | --- | --- |
| 1 | C2-C3-C4-C5 -179°; C3-C4-C5-O6 -1°; C4-C5-C7-C8 -109°; C5-C7-C8-O9 125° | 0.0 |
| 2 | C2-C3-C4-C5 180°; C3-C4-C5-O6 -2°; C4-C5-C7-C8 -75°; C5-C7-C8-O9 5° | 0.4 |
| 3 | C2-C3-C4-C5 -179°; C3-C4-C5-O6 -3°; C4-C5-C7-C8 168°; C5-C7-C8-O9 -130° | 1.5 |
| 4 | C2-C3-C4-C5 70°; C3-C4-C5-O6 27°; C4-C5-C7-C8 -62°; C5-C7-C8-O9 1° | 2.7 |
| 5 | C2-C3-C4-C5 65°; C3-C4-C5-O6 64°; C4-C5-C7-C8 -65°; C5-C7-C8-O9 1° | 2.8 |